Proton affinities (computed, gas phase, 298.15 K, ±0.02 eV):

**COc1cscc1CN**

ion formed	atom	proton affinity (eV)
COc1cscc1C[NH3+]	N	9.833

**OCCC(O)C(O)Cc1ccc(C(F)(F)F)cc1**

ion formed	atom	proton affinity (eV)
OCCC([OH2+])C(O)Cc1ccc(C(F)(F)F)cc1	O	9.155
OC(CC[OH2+])C(O)Cc1ccc(C(F)(F)F)cc1	O	9.131
OCCC(O)C([OH2+])Cc1ccc(C(F)(F)F)cc1	O	9.025

**CCc1c[nH]c(C=CBr)c1S(N)(=O)=O**

ion formed	atom	proton affinity (eV)
CCc1c[nH]c(C=CBr)c1S(N)(=O)=[OH+]	O	8.722

**N#CCC(c1ccccc1)C(F)F**

ion formed	atom	proton affinity (eV)
[NH+]#CCC(c1ccccc1)C(F)F	N	8.353

**C=CC1CC(=O)N(F)C1**

ion formed	atom	proton affinity (eV)
C=CC1CC(=[OH+])N(F)C1	O	8.894

**CS(=O)(=O)c1cocc1Cl**

ion formed	atom	proton affinity (eV)
CS(=O)(=[OH+])c1cocc1Cl	O	8.385

**CP(C)N(N)C1COCN1**

ion formed	atom	proton affinity (eV)
C[PH+](C)N(N)C1COCN1	P	10.068
CP(C)N(N)C1COC[NH2+]1	N	9.831
CP(C)[NH+](N)C1COCN1	N	9.766
CP(C)N([NH3+])C1COCN1	N	9.728

**CC(=O)ONC(=O)O**

ion formed	atom	proton affinity (eV)
CC(=O)ONC(O)=[OH+]	O	8.538